**Computed reaction thermochemistry (gas phase, 298.15 K, from a machine-learned potential, ±2 kJ/mol)**

| reaction | ΔH (kJ/mol) |
| --- | --- |
| CSCSCC=O + C → CC=O + CSCSC | 6 |
| CSCSCC=O + NO → CSCSCC=NO + O | -62 |
| CSCSCC=O + ClCl → CSC(Cl)SCC=O + Cl | -113 |
| CSCSCC=O + OO → CSCSCC(=O)O + O | -370 |
| CSCSCC=O + CO → COC(O)CSCSC | -65 |
| CSCSCC=O + OO → CSCS(=O)CC=O + O | -210 |
| CSCSCC=O + C#N → CSCSCC(O)C#N | -66 |
| CSCSCC=O + OO → CS(=O)CSCC=O + O | -220 |
| C#CCCN + C → C#C + CCCN | 33 |
| C#CCCN + C → C#CCC + CN | 22 |
| C#CCCN + ClCl → C#CC(Cl)CN + Cl | -116 |
| C#CCCN + [H][H] → C=CCCN | -166 |
| C#CCCN + ClCl → C#CCC(N)Cl + Cl | -146 |
| CC(=O)NCN=C=N + O → CC(=O)O + N=C=NCN | 18 |
| CC(=O)NCN=C=N + ClCl → N=C=NCNC(=O)CCl + Cl | -110 |
| CC(=O)NCN=C=N + C → CC + N=C=NCNC=O | 39 |
| CC(=O)NCN=C=N + ClCl → CC(=O)NC(Cl)N=C=N + Cl | -117 |
| CN(C)CON=O + ClCl → CN(C)C(Cl)ON=O + Cl | -131 |
| CN(C)CON=O + ClCl → CN(CCl)CON=O + Cl | -130 |
| CN(C)CON=O + O → CN(C)CO + O=NO | 26 |
| CCN=C=N + ClCl → N=C=NCCCl + Cl | -119 |
| CCN=C=N + C → CC + CN=C=N | 19 |
| CCN=C=N + ClCl → CC(Cl)N=C=N + Cl | -131 |
| CCC(F)(F)F + ClCl → FC(F)(F)CCCl + Cl | -109 |
| CCC(F)(F)F + C → CCC + FC(F)F | 45 |
| CCC(F)(F)F + ClCl → CC(Cl)C(F)(F)F + Cl | -106 |
| CCC(F)(F)F + C → CC + CC(F)(F)F | 10 |
| CSc1coc(O)n1 + ClCl → CSc1nc(O)oc1Cl + Cl | -104 |
| CSc1coc(O)n1 + O[N+](=O)[O-] → CSc1nc(O)oc1[N+](=O)[O-] + O | -105 |
| CSc1coc(O)n1 + OO → CS(=O)c1coc(O)n1 + O | -205 |
| CSc1coc(O)n1 + ClCl → Oc1nc(SCCl)co1 + Cl | -113 |